# Proton affinities of C=Cc1ccnc(C=O)c1 (calculated, isolated molecules, 298.15 K, ±0.5 kcal/mol)

| ion formed | atom | proton affinity (kcal/mol) |
| --- | --- | --- |
| C=Cc1cc[nH+]c(C=O)c1 | N | 222.0 |
| C=Cc1ccnc(C=[OH+])c1 | O | 203.0 |